Computed effects of one substituent (isolated molecules, 298.15 K, ±0.5 kcal/mol)

Oxidation of the sulfur atom with hydrogen peroxide with OO:

substituent	molecule	product	reaction enthalpy (kcal/mol)
carbamoyl	NCSCC(N)=O	NCS(=O)CC(N)=O + O	-54.3
acetamido	CC(=O)NCSCN	CC(=O)NCS(=O)CN + O	-53.9
mercapto	NCSCS	NCS(=O)CS + O	-53.8
aminomethyl	NCCSCN	NCCS(=O)CN + O	-53.5
ethynyl	C#CCSCN	C#CCS(=O)CN + O	-53.2
carboxy	NCSCC(=O)O	NCS(=O)CC(=O)O + O	-53.0
methyl	CCSCN	CCS(=O)CN + O	-53.0
benzyl	NCSCCc1ccccc1	NCS(=O)CCc1ccccc1 + O	-52.9
ethyl	CCCSCN	CCCS(=O)CN + O	-52.8
phenyl	NCSCc1ccccc1	NCS(=O)Cc1ccccc1 + O	-52.8
H	CSCN	CS(=O)CN + O	-52.7
tert-butyl	CC(C)(C)CSCN	CC(C)(C)CS(=O)CN + O	-52.3
isopropyl	CC(C)CSCN	CC(C)CS(=O)CN + O	-52.1
amino	NCSCN	NCS(=O)CN + O	-52.1
cyclopropyl	NCSCC1CC1	NCS(=O)CC1CC1 + O	-52.0
isopropenyl	C=C(C)CSCN	C=C(C)CS(=O)CN + O	-51.9
acetyl	CC(=O)CSCN	CC(=O)CS(=O)CN + O	-51.6
cyanomethyl	N#CCCSCN	N#CCCS(=O)CN + O	-51.5
fluoromethyl	NCSCCF	NCS(=O)CCF + O	-51.5
hydroxy	NCSCO	NCS(=O)CO + O	-51.2
cyano	N#CCSCN	N#CCS(=O)CN + O	-51.1
vinyl	C=CCSCN	C=CCS(=O)CN + O	-51.1
methoxycarbonyl	COC(=O)CSCN	COC(=O)CS(=O)CN + O	-50.4
bromo	NCSCBr	NCS(=O)CBr + O	-50.2
chloro	NCSCCl	NCS(=O)CCl + O	-50.0
hydroxymethyl	NCSCCO	NCS(=O)CCO + O	-49.6
methoxy	COCSCN	COCS(=O)CN + O	-49.6
dimethylamino	CN(C)CSCN	CN(C)CS(=O)CN + O	-49.5
formyl	NCSCC=O	NCS(=O)CC=O + O	-49.0
methylsulfonyl	CS(=O)(=O)CSCN	CS(=O)(=O)CS(=O)CN + O	-48.9
trifluoromethyl	NCSCC(F)(F)F	NCS(=O)CC(F)(F)F + O	-48.7
fluoro	NCSCF	NCS(=O)CF + O	-47.4
acetoxy	CC(=O)OCSCN	CC(=O)OCS(=O)CN + O	-47.2
nitro	NCSC[N+](=O)[O-]	NCS(=O)C[N+](=O)[O-] + O	-47.1

Proton affinity:

substituent	molecule	product	proton affinity (kcal/mol)
cyano	N#CC1CCN(Br)C(=O)C1	N#CC1CCN(Br)C(=[OH+])C1	207.7
trifluoromethyl	O=C1CC(C(F)(F)F)CCN1Br	[OH+]=C1CC(C(F)(F)F)CCN1Br	208.2
nitro	O=C1CC([N+](=O)[O-])CCN1Br	O=[N+]([O-])C1CCN(Br)C(=[OH+])C1	208.3
fluoro	O=C1CC(F)CCN1Br	[OH+]=C1CC(F)CCN1Br	211.0
chloro	O=C1CC(Cl)CCN1Br	[OH+]=C1CC(Cl)CCN1Br	211.2
bromo	O=C1CC(Br)CCN1Br	[OH+]=C1CC(Br)CCN1Br	211.4
ethynyl	C#CC1CCN(Br)C(=O)C1	C#CC1CCN(Br)C(=[OH+])C1	212.0
mercapto	O=C1CC(S)CCN1Br	[OH+]=C1CC(S)CCN1Br	212.0
acetoxy	CC(=O)OC1CCN(Br)C(=O)C1	CC(=O)OC1CCN(Br)C(=[OH+])C1	213.3
formyl	O=CC1CCN(Br)C(=O)C1	O=CC1CCN(Br)C(=[OH+])C1	213.5
methylsulfonyl	CS(=O)(=O)C1CCN(Br)C(=O)C1	CS(=O)(=O)C1CCN(Br)C(=[OH+])C1	213.9
H	O=C1CCCCN1Br	[OH+]=C1CCCCN1Br	214.4
vinyl	C=CC1CCN(Br)C(=O)C1	C=CC1CCN(Br)C(=[OH+])C1	214.4
hydroxy	O=C1CC(O)CCN1Br	OC1CCN(Br)C(=[OH+])C1	214.7
carboxy	O=C(O)C1CCN(Br)C(=O)C1	O=C(O)C1CCN(Br)C(=[OH+])C1	215.2
methyl	CC1CCN(Br)C(=O)C1	CC1CCN(Br)C(=[OH+])C1	215.2
ethyl	CCC1CCN(Br)C(=O)C1	CCC1CCN(Br)C(=[OH+])C1	215.3
phenyl	O=C1CC(c2ccccc2)CCN1Br	[OH+]=C1CC(c2ccccc2)CCN1Br	215.3
methylthio	CSC1CCN(Br)C(=O)C1	CSC1CCN(Br)C(=[OH+])C1	215.4
dimethylamino	CN(C)C1CCN(Br)C(=O)C1	CN(C)C1CCN(Br)C(=[OH+])C1	215.5
methoxy	COC1CCN(Br)C(=O)C1	COC1CCN(Br)C(=[OH+])C1	215.9
cyclopropyl	O=C1CC(C2CC2)CCN1Br	[OH+]=C1CC(C2CC2)CCN1Br	216.0
benzyl	O=C1CC(Cc2ccccc2)CCN1Br	[OH+]=C1CC(Cc2ccccc2)CCN1Br	216.4
isopropyl	CC(C)C1CCN(Br)C(=O)C1	CC(C)C1CCN(Br)C(=[OH+])C1	216.5
tert-butyl	CC(C)(C)C1CCN(Br)C(=O)C1	CC(C)(C)C1CCN(Br)C(=[OH+])C1	217.0
amino	NC1CCN(Br)C(=O)C1	NC1CCN(Br)C(=[OH+])C1	217.1
methoxycarbonyl	COC(=O)C1CCN(Br)C(=O)C1	COC(=O)C1CCN(Br)C(=[OH+])C1	217.2
acetyl	CC(=O)C1CCN(Br)C(=O)C1	CC(=O)C1CCN(Br)C(=[OH+])C1	217.3
aminomethyl	NCC1CCN(Br)C(=O)C1	NCC1CCN(Br)C(=[OH+])C1	218.5
carbamoyl	NC(=O)C1CCN(Br)C(=O)C1	NC(=O)C1CCN(Br)C(=[OH+])C1	218.8
hydroxymethyl	O=C1CC(CO)CCN1Br	OCC1CCN(Br)C(=[OH+])C1	219.0
acetamido	CC(=O)NC1CCN(Br)C(=O)C1	CC(=O)NC1CCN(Br)C(=[OH+])C1	220.1

substituent	molecule	product	proton affinity (kcal/mol)
cyano	N#CN1CCN(c2ccccc2)CC1	N#CN1CC[NH+](c2ccccc2)CC1	218.1
nitro	O=[N+]([O-])N1CCN(c2ccccc2)CC1	O=[N+]([O-])N1CC[NH+](c2ccccc2)CC1	219.9
formyl	O=CN1CCN(c2ccccc2)CC1	O=CN1CC[NH+](c2ccccc2)CC1	221.3
trifluoromethyl	FC(F)(F)N1CCN(c2ccccc2)CC1	FC(F)(F)N1CC[NH+](c2ccccc2)CC1	221.7
fluoro	FN1CCN(c2ccccc2)CC1	FN1CC[NH+](c2ccccc2)CC1	221.9
chloro	ClN1CCN(c2ccccc2)CC1	ClN1CC[NH+](c2ccccc2)CC1	222.9
bromo	BrN1CCN(c2ccccc2)CC1	BrN1CC[NH+](c2ccccc2)CC1	223.6
acetyl	CC(=O)N1CCN(c2ccccc2)CC1	CC(=O)N1CC[NH+](c2ccccc2)CC1	223.9
mercapto	SN1CCN(c2ccccc2)CC1	SN1CC[NH+](c2ccccc2)CC1	225.3
ethynyl	C#CN1CCN(c2ccccc2)CC1	C#CN1CC[NH+](c2ccccc2)CC1	225.4
methoxycarbonyl	COC(=O)N1CCN(c2ccccc2)CC1	COC(=O)N1CC[NH+](c2ccccc2)CC1	225.4
methylsulfonyl	CS(=O)(=O)N1CCN(c2ccccc2)CC1	CS(=O)(=O)N1CC[NH+](c2ccccc2)CC1	225.7
acetoxy	CC(=O)ON1CCN(c2ccccc2)CC1	CC(=O)ON1CC[NH+](c2ccccc2)CC1	225.7
carbamoyl	NC(=O)N1CCN(c2ccccc2)CC1	NC(=O)N1CC[NH+](c2ccccc2)CC1	227.0
methylthio	CSN1CCN(c2ccccc2)CC1	CSN1CC[NH+](c2ccccc2)CC1	227.1
carboxy	O=C(O)N1CCN(c2ccccc2)CC1	O=C(O)N1CC[NH+](c2ccccc2)CC1	227.1
hydroxy	ON1CCN(c2ccccc2)CC1	ON1CC[NH+](c2ccccc2)CC1	227.5
methoxy	CON1CCN(c2ccccc2)CC1	CON1CC[NH+](c2ccccc2)CC1	228.1
methyl	CN1CCN(c2ccccc2)CC1	CN1CC[NH+](c2ccccc2)CC1	229.4
H	c1ccc(N2CCNCC2)cc1	c1ccc([NH+]2CCNCC2)cc1	229.4
dimethylamino	CN(C)N1CCN(c2ccccc2)CC1	CN(C)N1CC[NH+](c2ccccc2)CC1	229.7
ethyl	CCN1CCN(c2ccccc2)CC1	CCN1CC[NH+](c2ccccc2)CC1	230.0
cyclopropyl	c1ccc(N2CCN(C3CC3)CC2)cc1	c1ccc([NH+]2CCN(C3CC3)CC2)cc1	230.0
vinyl	C=CN1CCN(c2ccccc2)CC1	C=CN1CC[NH+](c2ccccc2)CC1	231.4
tert-butyl	CC(C)(C)N1CCN(c2ccccc2)CC1	CC(C)(C)N1CC[NH+](c2ccccc2)CC1	231.6
aminomethyl	NCN1CCN(c2ccccc2)CC1	NCN1CC[NH+](c2ccccc2)CC1	232.1
amino	NN1CCN(c2ccccc2)CC1	NN1CC[NH+](c2ccccc2)CC1	234.7
isopropyl	CC(C)N1CCN(c2ccccc2)CC1	CC(C)N1CC[NH+](c2ccccc2)CC1	237.3